**Calculated bond dissociation enthalpies (isolated molecules, 298.15 K, some bonds left out, from a machine-learned potential, ±2 kJ/mol)**

COC(=O)C(=O)CCC(=O)Oc1ccccc1:

bond: radicals formed | bond dissociation enthalpy (kJ/mol)
- C-O: C[O] + O=[C]C(=O)CCC(=O)Oc1ccccc1 | 407.7
- C-C: CO[C]=O + O=[C]CCC(=O)Oc1ccccc1 | 339.7
- C-C: COC(=O)[C]=O + [CH2]CC(=O)Oc1ccccc1 | 363.1
- C-C: [CH2]C(=O)C(=O)OC + [CH2]C(=O)Oc1ccccc1 | 337.7
- C-O: COC(=O)C(=O)CC[C]=O + [O]c1ccccc1 | 325.1
- C-O: COC(=O)C(=O)CCC([O])=O + [c]1ccccc1 | 425.9
- C-H: [CH2]OC(=O)C(=O)CCC(=O)Oc1ccccc1 + [H] | 416.5
- C-H: COC(=O)C(=O)[CH]CC(=O)Oc1ccccc1 + [H] | 387.2
- C-H: COC(=O)C(=O)C[CH]C(=O)Oc1ccccc1 + [H] | 404.4
- C-H: COC(=O)C(=O)CCC(=O)Oc1[c]cccc1 + [H] | 477.9
- C-H: COC(=O)C(=O)CCC(=O)Oc1c[c]ccc1 + [H] | 472.5
- C-H: COC(=O)C(=O)CCC(=O)Oc1cc[c]cc1 + [H] | 474.2

COC(=O)C(=O)CCC(=O)c1ccc(N)cc1:

- C-O: C[O] + Nc1ccc(C(=O)CCC(=O)[C]=O)cc1 | 406.6
- C-C: CO[C]=O + Nc1ccc(C(=O)CC[C]=O)cc1 | 339.4
- C-C: COC(=O)[C]=O + [CH2]CC(=O)c1ccc(N)cc1 | 364.1
- C-C: [CH2]C(=O)C(=O)OC + [CH2]C(=O)c1ccc(N)cc1 | 331.9
- C-C: [CH2]CC(=O)C(=O)OC + Nc1ccc([C]=O)cc1 | 356.3
- C-C: COC(=O)C(=O)CC[C]=O + Nc1cc[c]cc1 | 427.9
- C-N: COC(=O)C(=O)CCC(=O)c1cc[c]cc1 + [NH2] | 444.5
- C-H: [CH2]OC(=O)C(=O)CCC(=O)c1ccc(N)cc1 + [H] | 415.7
- C-H: COC(=O)C(=O)[CH]CC(=O)c1ccc(N)cc1 + [H] | 383.7
- C-H: COC(=O)C(=O)C[CH]C(=O)c1ccc(N)cc1 + [H] | 393.5
- C-H: COC(=O)C(=O)CCC(=O)c1[c]cc(N)cc1 + [H] | 467.9
- C-H: COC(=O)C(=O)CCC(=O)c1c[c]c(N)cc1 + [H] | 474.2
- N-H: COC(=O)C(=O)CCC(=O)c1ccc([NH])cc1 + [H] | 386.8

COC(=O)C(=O)CCC(=O)c1ccco1:

- C-O: C[O] + O=[C]C(=O)CCC(=O)c1ccco1 | 402.2
- C-C: CO[C]=O + O=[C]CCC(=O)c1ccco1 | 334.4
- C-C: COC(=O)[C]=O + [CH2]CC(=O)c1ccco1 | 357.5
- C-C: [CH2]C(=O)C(=O)OC + [CH2]C(=O)c1ccco1 | 322.7
- C-C: [CH2]CC(=O)C(=O)OC + O=[C]c1ccco1 | 360.5
- C-C: COC(=O)C(=O)CC[C]=O + [c]1ccco1 | 447.9
- C-H: [CH2]OC(=O)C(=O)CCC(=O)c1ccco1 + [H] | 416.0
- C-H: COC(=O)C(=O)[CH]CC(=O)c1ccco1 + [H] | 380.2
- C-H: COC(=O)C(=O)C[CH]C(=O)c1ccco1 + [H] | 383.4
- C-H: COC(=O)C(=O)CCC(=O)c1[c]cco1 + [H] | 502.5
- C-H: COC(=O)C(=O)CCC(=O)c1c[c]co1 + [H] | 498.4
- C-H: COC(=O)C(=O)CCC(=O)c1cc[c]o1 + [H] | 500.8

COC(=O)C(=O)CCC=O:

- C-O: C[O] + O=[C]C(=O)CCC=O | 407.5
- C-C: CO[C]=O + O=[C]CCC=O | 339.1
- C-C: COC(=O)[C]=O + [CH2]CC=O | 360.5
- C-C: [CH2]C(=O)C(=O)OC + [CH2]C=O | 322.3
- C-C: [CH2]CC(=O)C(=O)OC + [CH]=O | 353.6
- C-H: [CH2]OC(=O)C(=O)CCC=O + [H] | 416.4
- C-H: COC(=O)C(=O)[CH]CC=O + [H] | 385.6
- C-H: COC(=O)C(=O)C[CH]C=O + [H] | 387.6
- C-H: COC(=O)C(=O)CC[C]=O + [H] | 377.8

COC(=O)CCC(=O)C1CO1:

- C-O: [CH3] + [O]C(=O)CCC(=O)C1CO1 | 372.6
- C-O: C[O] + O=[C]CCC(=O)C1CO1 | 425.2
- C-C: CO[C]=O + [CH2]CC(=O)C1CO1 | 402.0
- C-C: [CH2]C(=O)OC + [CH2]C(=O)C1CO1 | 344.6
- C-C: [CH2]CC(=O)OC + O=[C]C1CO1 | 370.6
- C-C: COC(=O)CC[C]=O + [CH]1CO1 | 381.4
- C-H: [CH2]OC(=O)CCC(=O)C1CO1 + [H] | 417.2
- C-H: COC(=O)[CH]CC(=O)C1CO1 + [H] | 403.4
- C-H: COC(=O)C[CH]C(=O)C1CO1 + [H] | 393.7
- C-H: COC(=O)CCC(=O)[C]1CO1 + [H] | 415.9
- C-H: COC(=O)CCC(=O)C1[CH]O1 + [H] | 436.5

COC(=O)CCC(=O)CO:

- C-O: [CH3] + [O]C(=O)CCC(=O)CO | 373.9
- C-O: C[O] + O=[C]CCC(=O)CO | 425.4
- C-C: CO[C]=O + [CH2]CC(=O)CO | 399.4
- C-C: [CH2]C(=O)OC + [CH2]C(=O)CO | 343.5
- C-C: [CH2]CC(=O)OC + O=[C]CO | 369.9
- C-C: COC(=O)CC[C]=O + [CH2]O | 351.3
- C-O: [CH2]C(=O)CCC(=O)OC + [OH] | 382.1
- C-H: [CH2]OC(=O)CCC(=O)CO + [H] | 417.6
- C-H: COC(=O)[CH]CC(=O)CO + [H] | 402.0
- C-H: COC(=O)C[CH]C(=O)CO + [H] | 391.9
- C-H: COC(=O)CCC(=O)[CH]O + [H] | 341.1
- O-H: COC(=O)CCC(=O)C[O] + [H] | 450.0

COC(=O)CCC(=O)Oc1ccccc1:

- C-O: [CH3] + [O]C(=O)CCC(=O)Oc1ccccc1 | 371.8
- C-O: C[O] + O=[C]CCC(=O)Oc1ccccc1 | 424.4
- C-C: CO[C]=O + [CH2]CC(=O)Oc1ccccc1 | 398.4
- C-C: [CH2]C(=O)OC + [CH2]C(=O)Oc1ccccc1 | 351.8
- C-O: COC(=O)CC[C]=O + [O]c1ccccc1 | 324.8
- C-O: COC(=O)CCC([O])=O + [c]1ccccc1 | 425.1
- C-H: [CH2]OC(=O)CCC(=O)Oc1ccccc1 + [H] | 416.9
- C-H: COC(=O)[CH]CC(=O)Oc1ccccc1 + [H] | 402.2
- C-H: COC(=O)C[CH]C(=O)Oc1ccccc1 + [H] | 401.5
- C-H: COC(=O)CCC(=O)Oc1[c]cccc1 + [H] | 479.7
- C-H: COC(=O)CCC(=O)Oc1c[c]ccc1 + [H] | 472.3
- C-H: COC(=O)CCC(=O)Oc1cc[c]cc1 + [H] | 474.2

COC(=O)CCC(=O)S(C)(=O)=O:

- C-O: [CH3] + CS(=O)(=O)C(=O)CCC([O])=O | 374.1
- C-O: C[O] + CS(=O)(=O)C(=O)CC[C]=O | 425.1
- C-C: CO[C]=O + [CH2]CC(=O)S(C)(=O)=O | 395.0
- C-C: [CH2]C(=O)OC + [CH2]C(=O)S(C)(=O)=O | 341.0
- C-S: COC(=O)CC[C]=O + C[S](=O)=O | 250.2
- C-S: COC(=O)CCC(=O)[S](=O)=O + [CH3] | 287.4
- C-H: [CH2]OC(=O)CCC(=O)S(C)(=O)=O + [H] | 417.7
- C-H: COC(=O)[CH]CC(=O)S(C)(=O)=O + [H] | 400.6
- C-H: COC(=O)C[CH]C(=O)S(C)(=O)=O + [H] | 390.6
- C-H: [CH2]S(=O)(=O)C(=O)CCC(=O)OC + [H] | 440.5